## Conformers (calculated, isolated molecules, atoms numbered as in the SMILES, hydrogens last, ±0.4 kJ/mol)

### CSCNc1cccc(C)c1

conformer	shape	energy above the lowest (kJ/mol)
1	C1-S2-C3-N4 -60°; S2-C3-N4-C5 -62°; C3-N4-C5-C6 163°	0.00
2	C1-S2-C3-N4 70°; S2-C3-N4-C5 175°; C3-N4-C5-C6 19°	2.03
3	C1-S2-C3-N4 70°; S2-C3-N4-C5 175°; C3-N4-C5-C6 -163°	2.06
4	C1-S2-C3-N4 60°; S2-C3-N4-C5 85°; C3-N4-C5-C6 163°	2.59
5	C1-S2-C3-N4 -59°; S2-C3-N4-C5 -85°; C3-N4-C5-C6 19°	2.98

### C=C[C@H](OC/C=C/c1ccc(C)cc1)C(C)=O

conformer	shape	energy above the lowest (kJ/mol)
1	C1-C2-C3-O4 9°; C2-C3-O4-C5 83°; C3-O4-C5-C6 74°; O4-C5-C6-C7 -122°; C6-C7-C8-C9 9°	0.00
2	C1-C2-C3-O4 3°; C2-C3-O4-C5 162°; C3-O4-C5-C6 74°; O4-C5-C6-C7 -105°; C6-C7-C8-C9 -154°	0.04
3	C1-C2-C3-O4 4°; C2-C3-O4-C5 164°; C3-O4-C5-C6 178°; O4-C5-C6-C7 -124°; C6-C7-C8-C9 177°	1.36
4	C1-C2-C3-O4 -117°; C2-C3-O4-C5 71°; C3-O4-C5-C6 67°; O4-C5-C6-C7 -120°; C6-C7-C8-C9 12°	1.90
5	C1-C2-C3-O4 -133°; C2-C3-O4-C5 71°; C3-O4-C5-C6 -175°; O4-C5-C6-C7 -120°; C6-C7-C8-C9 14°	5.83

### Cc1nc(Cc2ccccc2)cs1

conformer	shape	energy above the lowest (kJ/mol)
1	N3-C4-C5-C6 -179°; C4-C5-C6-C7 87°	0.00
2	N3-C4-C5-C6 -75°; C4-C5-C6-C7 -110°	3.24
3	N3-C4-C5-C6 -71°; C4-C5-C6-C7 80°	3.26
4	N3-C4-C5-C6 76°; C4-C5-C6-C7 119°	3.46